Calculated bond lengths and angles (gas phase, atoms numbered as in the SMILES, hydrogens last):

CCO[C@]1(C(=O)c2cnn[nH]2)NC[C@@H](O[C@H](CCl)P(C)C)S1

{"bond": "C1-C2", "length_angstrom": 1.508}
{"bond": "C2-O3", "length_angstrom": 1.430}
{"bond": "O3-C4", "length_angstrom": 1.399}
{"bond": "C4-C5", "length_angstrom": 1.537}
{"bond": "C5=O6", "length_angstrom": 1.213}
{"bond": "C5-C7", "length_angstrom": 1.464}
{"bond": "C7:C8", "length_angstrom": 1.379}
{"bond": "C8:N9", "length_angstrom": 1.352}
{"bond": "N9:N10", "length_angstrom": 1.312}
{"bond": "N10:N11", "length_angstrom": 1.327}
{"bond": "C4-N12", "length_angstrom": 1.425}
{"bond": "N12-C13", "length_angstrom": 1.456}
{"bond": "C13-C14", "length_angstrom": 1.522}
{"bond": "C14-O15", "length_angstrom": 1.401}
{"bond": "O15-C16", "length_angstrom": 1.433}
{"bond": "C16-C17", "length_angstrom": 1.518}
{"bond": "C17-Cl18", "length_angstrom": 1.783}
{"bond": "C16-P19", "length_angstrom": 1.872}
{"bond": "P19-C20", "length_angstrom": 1.839}
{"bond": "P19-C21", "length_angstrom": 1.838}
{"bond": "C14-S22", "length_angstrom": 1.819}
{"bond": "S22-C4", "length_angstrom": 1.876}
{"bond": "N11:C7", "length_angstrom": 1.355}

{"angle": "C1-C2-O3", "value_degrees": 107.3}
{"angle": "C2-O3-C4", "value_degrees": 115.5}
{"angle": "O3-C4-C5", "value_degrees": 106.9}
{"angle": "O3-C4-N12", "value_degrees": 115.6}
{"angle": "O3-C4-S22", "value_degrees": 109.9}
{"angle": "C5-C4-N12", "value_degrees": 110.2}
{"angle": "C5-C4-S22", "value_degrees": 106.2}
{"angle": "N12-C4-S22", "value_degrees": 107.8}
{"angle": "C4-C5-O6", "value_degrees": 120.0}
{"angle": "C4-C5-C7", "value_degrees": 119.0}
{"angle": "O6-C5-C7", "value_degrees": 120.9}
{"angle": "C5-C7-C8", "value_degrees": 129.7}
{"angle": "C5-C7-N11", "value_degrees": 126.9}
{"angle": "C8-C7-N11", "value_degrees": 103.4}

CCO[C@]1(C(C)(C)C)[C@@H](F)C[C@H](O)CO[C@@H]1NC

{"bond": "C1-C2", "length_angstrom": 1.509}
{"bond": "C2-O3", "length_angstrom": 1.427}
{"bond": "O3-C4", "length_angstrom": 1.424}
{"bond": "C4-C5", "length_angstrom": 1.578}
{"bond": "C5-C6", "length_angstrom": 1.536}
{"bond": "C5-C7", "length_angstrom": 1.536}
{"bond": "C5-C8", "length_angstrom": 1.530}
{"bond": "C4-C9", "length_angstrom": 1.546}
{"bond": "C9-F10", "length_angstrom": 1.396}
{"bond": "C9-C11", "length_angstrom": 1.527}
{"bond": "C11-C12", "length_angstrom": 1.525}
{"bond": "C12-O13", "length_angstrom": 1.419}
{"bond": "C12-C14", "length_angstrom": 1.511}
{"bond": "C14-O15", "length_angstrom": 1.416}
{"bond": "O15-C16", "length_angstrom": 1.436}
{"bond": "C16-N17", "length_angstrom": 1.423}
{"bond": "N17-C18", "length_angstrom": 1.448}
{"bond": "C16-C4", "length_angstrom": 1.566}

{"angle": "C1-C2-O3", "value_degrees": 107.0}
{"angle": "C2-O3-C4", "value_degrees": 118.5}
{"angle": "O3-C4-C5", "value_degrees": 103.2}
{"angle": "O3-C4-C9", "value_degrees": 109.0}
{"angle": "O3-C4-C16", "value_degrees": 109.8}
{"angle": "C5-C4-C9", "value_degrees": 115.7}
{"angle": "C5-C4-C16", "value_degrees": 110.7}
{"angle": "C9-C4-C16", "value_degrees": 108.3}
{"angle": "C4-C5-C6", "value_degrees": 111.8}
{"angle": "C4-C5-C7", "value_degrees": 110.5}
{"angle": "C4-C5-C8", "value_degrees": 113.3}
{"angle": "C6-C5-C7", "value_degrees": 106.1}
{"angle": "C6-C5-C8", "value_degrees": 107.3}
{"angle": "C7-C5-C8", "value_degrees": 107.5}

CCO[C@]1(C(C)(C)C)[C@@H](F)C[C@@H](O)CO[C@@H]1NC

{"bond": "C1-C2", "length_angstrom": 1.509}
{"bond": "C2-O3", "length_angstrom": 1.427}
{"bond": "O3-C4", "length_angstrom": 1.423}
{"bond": "C4-C5", "length_angstrom": 1.578}
{"bond": "C5-C6", "length_angstrom": 1.536}
{"bond": "C5-C7", "length_angstrom": 1.530}
{"bond": "C5-C8", "length_angstrom": 1.536}
{"bond": "C4-C9", "length_angstrom": 1.545}
{"bond": "C9-F10", "length_angstrom": 1.396}
{"bond": "C9-C11", "length_angstrom": 1.528}
{"bond": "C11-C12", "length_angstrom": 1.514}
{"bond": "C12-O13", "length_angstrom": 1.421}
{"bond": "C12-C14", "length_angstrom": 1.516}
{"bond": "C14-O15", "length_angstrom": 1.410}
{"bond": "O15-C16", "length_angstrom": 1.434}
{"bond": "C16-N17", "length_angstrom": 1.423}
{"bond": "N17-C18", "length_angstrom": 1.448}
{"bond": "C16-C4", "length_angstrom": 1.566}

{"angle": "C1-C2-O3", "value_degrees": 107.0}
{"angle": "C2-O3-C4", "value_degrees": 118.4}
{"angle": "O3-C4-C5", "value_degrees": 103.2}
{"angle": "O3-C4-C9", "value_degrees": 109.3}
{"angle": "O3-C4-C16", "value_degrees": 109.8}
{"angle": "C5-C4-C9", "value_degrees": 115.4}
{"angle": "C5-C4-C16", "value_degrees": 111.3}
{"angle": "C9-C4-C16", "value_degrees": 107.7}
{"angle": "C4-C5-C6", "value_degrees": 111.6}
{"angle": "C4-C5-C7", "value_degrees": 113.5}
{"angle": "C4-C5-C8", "value_degrees": 110.7}
{"angle": "C6-C5-C7", "value_degrees": 107.3}
{"angle": "C6-C5-C8", "value_degrees": 106.1}
{"angle": "C7-C5-C8", "value_degrees": 107.3}

CCO[C@]1(C(C)(C)C)NC[C@H](NN)CS1

{"bond": "C1-C2", "length_angstrom": 1.511}
{"bond": "C2-O3", "length_angstrom": 1.420}
{"bond": "O3-C4", "length_angstrom": 1.406}
{"bond": "C4-C5", "length_angstrom": 1.560}
{"bond": "C5-C6", "length_angstrom": 1.534}
{"bond": "C5-C7", "length_angstrom": 1.532}
{"bond": "C5-C8", "length_angstrom": 1.530}
{"bond": "C4-N9", "length_angstrom": 1.443}
{"bond": "N9-C10", "length_angstrom": 1.459}
{"bond": "C10-C11", "length_angstrom": 1.526}
{"bond": "C11-N12", "length_angstrom": 1.458}
{"bond": "N12-N13", "length_angstrom": 1.426}
{"bond": "C11-C14", "length_angstrom": 1.519}
{"bond": "C14-S15", "length_angstrom": 1.806}
{"bond": "S15-C4", "length_angstrom": 1.870}

{"angle": "C1-C2-O3", "value_degrees": 107.0}
{"angle": "C2-O3-C4", "value_degrees": 120.9}
{"angle": "O3-C4-C5", "value_degrees": 114.2}
{"angle": "O3-C4-N9", "value_degrees": 102.8}
{"angle": "O3-C4-S15", "value_degrees": 110.5}
{"angle": "C5-C4-N9", "value_degrees": 109.4}
{"angle": "C5-C4-S15", "value_degrees": 108.6}
{"angle": "N9-C4-S15", "value_degrees": 111.2}
{"angle": "C4-C5-C6", "value_degrees": 110.6}
{"angle": "C4-C5-C7", "value_degrees": 112.8}
{"angle": "C4-C5-C8", "value_degrees": 108.2}
{"angle": "C6-C5-C7", "value_degrees": 107.0}
{"angle": "C6-C5-C8", "value_degrees": 108.7}
{"angle": "C7-C5-C8", "value_degrees": 109.6}

CCO[C@]1(C(C)=O)CC[C@H](CC(=O)[C@H]2CCCCN2)C1

{"bond": "C1-C2", "length_angstrom": 1.509}
{"bond": "C2-O3", "length_angstrom": 1.419}
{"bond": "O3-C4", "length_angstrom": 1.427}
{"bond": "C4-C5", "length_angstrom": 1.527}
{"bond": "C5-C6", "length_angstrom": 1.507}
{"bond": "C5=O7", "length_angstrom": 1.212}
{"bond": "C4-C8", "length_angstrom": 1.524}
{"bond": "C8-C9", "length_angstrom": 1.526}
{"bond": "C9-C10", "length_angstrom": 1.545}
{"bond": "C10-C11", "length_angstrom": 1.519}
{"bond": "C11-C12", "length_angstrom": 1.512}
{"bond": "C12=O13", "length_angstrom": 1.213}
{"bond": "C12-C14", "length_angstrom": 1.535}
{"bond": "C14-C15", "length_angstrom": 1.529}
{"bond": "C15-C16", "length_angstrom": 1.524}
{"bond": "C16-C17", "length_angstrom": 1.524}
{"bond": "C17-C18", "length_angstrom": 1.519}
{"bond": "C18-N19", "length_angstrom": 1.466}
{"bond": "C10-C20", "length_angstrom": 1.548}
{"bond": "C20-C4", "length_angstrom": 1.532}
{"bond": "N19-C14", "length_angstrom": 1.452}

{"angle": "C1-C2-O3", "value_degrees": 107.6}
{"angle": "C2-O3-C4", "value_degrees": 115.0}
{"angle": "O3-C4-C5", "value_degrees": 110.4}
{"angle": "O3-C4-C8", "value_degrees": 112.9}
{"angle": "O3-C4-C20", "value_degrees": 105.2}
{"angle": "C5-C4-C8", "value_degrees": 114.5}
{"angle": "C5-C4-C20", "value_degrees": 110.8}
{"angle": "C8-C4-C20", "value_degrees": 102.4}
{"angle": "C4-C5-C6", "value_degrees": 116.8}
{"angle": "C4-C5-O7", "value_degrees": 121.1}
{"angle": "C6-C5-O7", "value_degrees": 122.1}
{"angle": "C4-C8-C9", "value_degrees": 102.6}
{"angle": "C8-C9-C10", "value_degrees": 104.9}
{"angle": "C9-C10-C11", "value_degrees": 111.9}

CCO[C@]1(C(C)=O)CC[C@H](CC(=O)[C@@H]2CCCCN2)C1

{"bond": "C1-C2", "length_angstrom": 1.509}
{"bond": "C2-O3", "length_angstrom": 1.419}
{"bond": "O3-C4", "length_angstrom": 1.420}
{"bond": "C4-C5", "length_angstrom": 1.531}
{"bond": "C5-C6", "length_angstrom": 1.508}
{"bond": "C5=O7", "length_angstrom": 1.212}
{"bond": "C4-C8", "length_angstrom": 1.552}
{"bond": "C8-C9", "length_angstrom": 1.530}
{"bond": "C9-C10", "length_angstrom": 1.528}
{"bond": "C10-C11", "length_angstrom": 1.528}
{"bond": "C11-C12", "length_angstrom": 1.512}
{"bond": "C12=O13", "length_angstrom": 1.213}
{"bond": "C12-C14", "length_angstrom": 1.518}
{"bond": "C14-C15", "length_angstrom": 1.528}
{"bond": "C15-C16", "length_angstrom": 1.527}
{"bond": "C16-C17", "length_angstrom": 1.525}
{"bond": "C17-C18", "length_angstrom": 1.521}
{"bond": "C18-N19", "length_angstrom": 1.454}
{"bond": "C10-C20", "length_angstrom": 1.527}
{"bond": "C20-C4", "length_angstrom": 1.534}
{"bond": "N19-C14", "length_angstrom": 1.443}

{"angle": "C1-C2-O3", "value_degrees": 107.7}
{"angle": "C2-O3-C4", "value_degrees": 113.9}
{"angle": "O3-C4-C5", "value_degrees": 109.7}
{"angle": "O3-C4-C8", "value_degrees": 107.6}
{"angle": "O3-C4-C20", "value_degrees": 114.0}
{"angle": "C5-C4-C8", "value_degrees": 107.8}
{"angle": "C5-C4-C20", "value_degrees": 112.3}
{"angle": "C8-C4-C20", "value_degrees": 105.1}
{"angle": "C4-C5-C6", "value_degrees": 116.3}
{"angle": "C4-C5-O7", "value_degrees": 121.5}
{"angle": "C6-C5-O7", "value_degrees": 122.2}
{"angle": "C4-C8-C9", "value_degrees": 105.9}
{"angle": "C8-C9-C10", "value_degrees": 103.1}
{"angle": "C9-C10-C11", "value_degrees": 115.1}